Distorted molecules: calculated positions (Å) and forces (eV/Å, ±0.009); atoms in the order of the SMILES, hydrogens last

**CC[C@](O)(C#N)[S@](C)=O**

Energy above the relaxed shape: 3.77 eV

| atom | x (Å) | y (Å) | z (Å) | Fx (eV/Å) | Fy (eV/Å) | Fz (eV/Å) |
| --- | --- | --- | --- | --- | --- | --- |
| C1 | -0.48 | -0.45 | -2.35 | -0.62 | -3.76 | 4.54 |
| C2 | -0.57 | -0.04 | -0.87 | -6.42 | 4.23 | -0.14 |
| C3 | 0.21 | -0.42 | 0.22 | 5.44 | -6.60 | -1.06 |
| O4 | 1.61 | -0.20 | -0.13 | -0.74 | 0.51 | 3.46 |
| C5 | 0.17 | -2.01 | 0.28 | -0.86 | -7.75 | -1.51 |
| N6 | 0.06 | -3.26 | 0.15 | 0.70 | 8.28 | 1.01 |
| S7 | 0.06 | -0.20 | 1.97 | -10.15 | 3.60 | -2.40 |
| C8 | -0.20 | 1.58 | 1.68 | 0.09 | 1.66 | -3.08 |
| O9 | 1.30 | -0.30 | 2.50 | 8.65 | -1.16 | 3.14 |
| H10 | 0.46 | -0.28 | -2.67 | 3.24 | 0.27 | -1.36 |
| H11 | -1.17 | -0.06 | -2.98 | -2.13 | 1.58 | -1.26 |
| H12 | -0.71 | -1.54 | -2.23 | 0.62 | 0.61 | -0.94 |
| H13 | -0.50 | 1.07 | -0.71 | -0.32 | -0.31 | -0.95 |
| H14 | -1.67 | -0.26 | -0.47 | 1.65 | 0.47 | -1.15 |
| H15 | 1.91 | -0.23 | 0.86 | 1.01 | 0.14 | -2.32 |
| H16 | 0.68 | 2.08 | 1.02 | -2.01 | -1.50 | 1.40 |
| H17 | -1.22 | 1.92 | 1.27 | 1.37 | -1.18 | -0.03 |
| H18 | -0.23 | 2.11 | 2.56 | 0.47 | 0.91 | 2.66 |

**C=C[C@H](C)OC(=O)CNC(C)=O**

Energy above the relaxed shape: 7.47 eV

| atom | x (Å) | y (Å) | z (Å) | Fx (eV/Å) | Fy (eV/Å) | Fz (eV/Å) |
| --- | --- | --- | --- | --- | --- | --- |
| C1 | 0.46 | 3.46 | -0.81 | 0.74 | -2.42 | -1.01 |
| C2 | -0.22 | 2.61 | -1.62 | 14.58 | -3.47 | 5.89 |
| C3 | 0.68 | 1.16 | -2.07 | -2.83 | 3.29 | 6.28 |
| C4 | 0.62 | 1.01 | -3.42 | 1.63 | -4.31 | -6.05 |
| O5 | -0.09 | 0.04 | -1.42 | 2.90 | 2.28 | -1.19 |
| C6 | 0.32 | -0.05 | -0.14 | -19.04 | -14.47 | -11.85 |
| O7 | 0.96 | 0.46 | 0.48 | 16.86 | 13.18 | 13.53 |
| C8 | -0.68 | -1.12 | 0.44 | 0.25 | -2.91 | -2.85 |
| N9 | -0.30 | -1.45 | 1.76 | 0.08 | -1.29 | 2.86 |
| C10 | -0.93 | -2.46 | 2.53 | -1.47 | 0.32 | -3.70 |
| C11 | -0.30 | -2.75 | 3.96 | -10.20 | 13.88 | 0.26 |
| O12 | -1.89 | -3.10 | 1.95 | 3.36 | 1.96 | 2.93 |
| H13 | 0.09 | 4.38 | -0.56 | -1.11 | 2.17 | 0.64 |
| H14 | 1.48 | 3.27 | -0.39 | -1.18 | -0.22 | -0.65 |
| H15 | -1.00 | 2.70 | -2.04 | -10.83 | 1.41 | -5.53 |
| H16 | 1.71 | 1.29 | -1.66 | -1.03 | -0.43 | -0.05 |
| H17 | 1.18 | -0.07 | -3.69 | -1.10 | 2.65 | 0.44 |
| H18 | 1.16 | 1.78 | -3.92 | 0.08 | 0.24 | -0.37 |
| H19 | -0.36 | 0.84 | -3.86 | -0.31 | 0.40 | 0.13 |
| H20 | -0.63 | -2.10 | -0.29 | 0.05 | 2.06 | 1.73 |
| H21 | -1.73 | -0.86 | 0.36 | 0.03 | 0.49 | 0.06 |
| H22 | 0.52 | -0.95 | 2.13 | -0.67 | -0.40 | -0.13 |
| H23 | -0.01 | -3.52 | 3.76 | 6.29 | -15.33 | -2.24 |
| H24 | -1.24 | -2.70 | 4.54 | 0.99 | -0.56 | 0.17 |
| H25 | 0.30 | -1.96 | 4.23 | 1.95 | 1.47 | 0.69 |

**N#C[C@](O)(COC(F)(F)F)Cc1ccccc1**

Energy above the relaxed shape: 2.48 eV

| atom | x (Å) | y (Å) | z (Å) | Fx (eV/Å) | Fy (eV/Å) | Fz (eV/Å) |
| --- | --- | --- | --- | --- | --- | --- |
| N1 | -1.76 | -1.77 | -1.35 | -4.62 | -11.64 | -4.37 |
| C2 | -1.37 | -0.84 | -0.99 | 3.91 | 13.19 | 4.47 |
| C3 | -0.93 | 0.54 | -0.52 | 3.00 | -0.38 | -1.84 |
| O4 | -1.63 | 1.06 | 0.55 | -0.02 | -0.51 | 0.02 |
| C5 | -0.96 | 1.65 | -1.72 | 0.75 | -3.39 | 3.91 |
| O6 | -0.15 | 1.12 | -2.70 | -0.28 | 0.76 | -3.23 |
| C7 | -0.36 | 1.82 | -3.93 | 3.36 | 1.17 | 4.00 |
| F8 | -0.02 | 3.14 | -3.66 | -0.20 | -0.91 | -0.65 |
| F9 | -1.58 | 1.84 | -4.28 | -2.00 | -0.55 | -1.34 |
| F10 | 0.48 | 1.36 | -4.80 | -0.47 | -0.29 | -0.47 |
| C11 | 0.62 | 0.28 | -0.19 | -1.80 | 4.51 | 6.08 |
| C12 | 0.86 | -0.56 | 1.11 | -1.91 | 3.13 | -1.13 |
| C13 | 0.84 | 0.04 | 2.39 | -0.39 | -0.05 | -0.77 |
| C14 | 0.87 | -0.80 | 3.51 | 0.49 | 0.13 | -0.46 |
| C15 | 0.97 | -2.19 | 3.40 | -0.85 | 0.82 | -3.59 |
| C16 | 0.88 | -2.73 | 2.07 | 0.17 | 2.34 | 1.36 |
| C17 | 0.75 | -1.89 | 0.94 | 1.65 | -3.27 | -0.05 |
| H18 | -1.38 | 0.49 | 1.28 | -0.27 | 0.21 | 0.41 |
| H19 | -1.97 | 1.70 | -1.90 | -2.41 | 0.43 | -1.31 |
| H20 | -0.61 | 2.54 | -1.28 | 0.59 | 1.07 | 0.29 |
| H21 | 1.08 | 1.34 | 0.07 | -0.81 | -1.81 | -0.81 |
| H22 | 1.13 | -0.13 | -0.92 | 2.18 | -1.91 | -3.98 |
| H23 | 0.71 | 1.15 | 2.48 | 0.44 | -1.24 | 0.01 |
| H24 | 0.93 | -0.30 | 4.44 | -0.13 | 0.13 | 1.09 |
| H25 | 0.99 | -2.85 | 4.21 | 0.24 | -0.67 | 1.19 |
| H26 | 1.00 | -3.75 | 1.95 | -0.07 | -1.89 | -0.29 |
| H27 | 0.86 | -2.34 | -0.10 | -0.55 | 0.58 | 1.46 |

**FC(F)(F)CO/C=C\c1cccs1**

Energy above the relaxed shape: 5.25 eV

| atom | x (Å) | y (Å) | z (Å) | Fx (eV/Å) | Fy (eV/Å) | Fz (eV/Å) |
| --- | --- | --- | --- | --- | --- | --- |
| F1 | -1.79 | -2.51 | 1.28 | -0.68 | 1.55 | -1.09 |
| C2 | -1.53 | -2.82 | -0.02 | 1.38 | -9.93 | 8.62 |
| F3 | -2.24 | -4.04 | -0.14 | -0.22 | 1.88 | -1.11 |
| F4 | -0.27 | -3.38 | 0.16 | -0.11 | 1.77 | -1.87 |
| C5 | -1.80 | -1.93 | -0.99 | -2.08 | 6.64 | -2.26 |
| O6 | -1.06 | -0.77 | -0.71 | 4.08 | 2.44 | -0.23 |
| C7 | 0.45 | -0.68 | -1.16 | -7.56 | -5.58 | -0.83 |
| C8 | 1.28 | 0.19 | -0.78 | -0.78 | 1.35 | 0.75 |
| C9 | 1.09 | 1.33 | -0.08 | 0.47 | 5.64 | 6.09 |
| C10 | 2.13 | 2.34 | 0.43 | -12.50 | -3.08 | 2.89 |
| C11 | 1.43 | 3.32 | 1.29 | 5.01 | -1.89 | -2.87 |
| C12 | 0.22 | 3.13 | 1.62 | -7.45 | -1.91 | 2.31 |
| S13 | -0.52 | 1.59 | 0.96 | 3.27 | 1.56 | -1.17 |
| H14 | -1.52 | -2.28 | -1.93 | -0.27 | -0.99 | -1.92 |
| H15 | -2.86 | -1.44 | -0.86 | 1.62 | -1.97 | -0.67 |
| H16 | 0.58 | -1.54 | -1.81 | 0.56 | 0.37 | 0.09 |
| H17 | 2.11 | 0.03 | -1.28 | 4.52 | -0.36 | -1.96 |
| H18 | 2.89 | 2.42 | -0.11 | 7.24 | 1.01 | -4.11 |
| H19 | 2.01 | 4.08 | 1.63 | 1.48 | 2.60 | 1.15 |
| H20 | -0.51 | 3.71 | 2.36 | 2.02 | -1.13 | -1.82 |

**C#C[C@H](O)C(=O)CS**

Energy above the relaxed shape: 0.18 eV

| atom | x (Å) | y (Å) | z (Å) | Fx (eV/Å) | Fy (eV/Å) | Fz (eV/Å) |
| --- | --- | --- | --- | --- | --- | --- |
| C1 | -0.10 | 0.55 | 2.75 | 0.39 | -0.30 | -0.75 |
| C2 | 0.41 | 0.20 | 1.72 | -0.38 | 0.05 | 0.45 |
| C3 | 0.95 | -0.21 | 0.42 | 1.61 | -0.17 | 0.70 |
| O4 | 2.30 | 0.23 | 0.27 | -0.48 | -0.04 | -0.14 |
| C5 | 0.12 | 0.38 | -0.65 | -1.24 | 0.63 | -2.42 |
| O6 | 0.61 | 1.16 | -1.46 | -0.11 | -0.31 | 0.70 |
| C7 | -1.33 | -0.09 | -0.86 | 1.43 | -1.32 | 2.97 |
| S8 | -1.30 | -1.66 | -1.73 | 0.01 | 0.02 | -0.39 |
| H9 | -0.52 | 0.82 | 3.68 | -0.20 | 0.18 | 0.47 |
| H10 | 0.94 | -1.31 | 0.34 | -0.17 | 0.28 | 0.00 |
| H11 | 2.28 | 0.89 | -0.44 | -0.09 | -0.28 | 0.27 |
| H12 | -1.73 | -0.34 | 0.16 | 0.12 | 0.24 | -0.98 |
| H13 | -1.92 | 0.64 | -1.30 | -0.86 | 1.19 | -0.91 |
| H14 | -0.79 | -1.15 | -2.86 | -0.02 | -0.15 | 0.02 |

**Nc1ccc([C@H](O)[C@@H](O)C=O)cc1**

Energy above the relaxed shape: 9.14 eV

| atom | x (Å) | y (Å) | z (Å) | Fx (eV/Å) | Fy (eV/Å) | Fz (eV/Å) |
| --- | --- | --- | --- | --- | --- | --- |
| N1 | -3.91 | 1.02 | 0.32 | 0.76 | 0.80 | 3.33 |
| C2 | -2.62 | 0.58 | 0.13 | -3.22 | -0.79 | 6.62 |
| C3 | -2.25 | 0.34 | -1.04 | 9.39 | -3.42 | -2.38 |
| C4 | -0.74 | -0.29 | -1.10 | -3.13 | 1.52 | -3.42 |
| C5 | 0.06 | -0.57 | -0.07 | -9.72 | 4.24 | 2.62 |
| C6 | 1.25 | -1.12 | -0.02 | 9.63 | 5.56 | -9.82 |
| O7 | 1.59 | -2.04 | 0.69 | 0.85 | -8.59 | 7.33 |
| C8 | 2.51 | 0.04 | 0.11 | -4.06 | 3.91 | 5.26 |
| O9 | 3.79 | -0.45 | 0.24 | 0.72 | 0.55 | -2.25 |
| C10 | 2.46 | 1.38 | -0.84 | -16.77 | -6.76 | 16.42 |
| O11 | 3.23 | 1.39 | -1.52 | 19.63 | 2.77 | -17.49 |
| C12 | -0.70 | -0.22 | 1.24 | 12.62 | -5.64 | -2.33 |
| C13 | -1.86 | 0.03 | 1.39 | -12.36 | 6.45 | -0.42 |
| H14 | -4.53 | 1.01 | -0.41 | -1.30 | -0.13 | -1.65 |
| H15 | -4.29 | 0.85 | 1.24 | -0.16 | 0.12 | -0.32 |
| H16 | -2.67 | 0.44 | -1.96 | -1.60 | 0.60 | -2.46 |
| H17 | -0.49 | -0.42 | -2.19 | 0.30 | -0.33 | 1.25 |
| H18 | 1.54 | -1.29 | -1.15 | -0.76 | -0.44 | 0.97 |
| H19 | 2.50 | -2.31 | 0.81 | -0.27 | 0.85 | -0.60 |
| H20 | 2.18 | 0.58 | 1.24 | 0.89 | -1.45 | -2.41 |
| H21 | 4.29 | 0.03 | -0.50 | -0.66 | -1.13 | 1.26 |
| H22 | 1.51 | 1.82 | -0.86 | -1.93 | 1.94 | 0.20 |
| H23 | -0.16 | -0.74 | 1.98 | 0.64 | 0.33 | 1.54 |
| H24 | -2.34 | 0.32 | 2.38 | 0.53 | -0.98 | -1.25 |

**C#CCOC(=O)Cc1ccc(Cl)cc1**

Energy above the relaxed shape: 2.93 eV

| atom | x (Å) | y (Å) | z (Å) | Fx (eV/Å) | Fy (eV/Å) | Fz (eV/Å) |
| --- | --- | --- | --- | --- | --- | --- |
| C1 | 1.79 | -4.43 | 0.68 | 0.01 | 0.00 | 0.02 |
| C2 | 1.16 | -3.71 | -0.05 | -0.01 | 0.01 | -0.03 |
| C3 | 0.38 | -2.87 | -0.95 | 0.00 | 0.01 | 0.03 |
| O4 | 0.88 | -1.52 | -0.85 | 0.01 | -0.03 | 0.02 |
| C5 | 0.24 | -0.65 | -1.64 | -0.04 | 0.04 | -0.05 |
| O6 | -0.65 | -0.96 | -2.39 | 0.03 | 0.01 | 0.02 |
| C7 | 0.74 | 0.76 | -1.42 | -0.09 | 0.00 | -0.19 |
| C8 | 0.01 | 1.38 | -0.26 | 0.45 | -0.50 | -1.42 |
| C9 | -1.23 | 1.98 | -0.44 | -0.07 | 0.01 | -0.17 |
| C10 | -1.92 | 2.53 | 0.63 | -1.32 | 0.57 | -0.54 |
| C11 | -1.36 | 2.48 | 1.90 | -6.45 | 2.90 | -2.24 |
| Cl12 | -2.21 | 3.17 | 3.23 | 0.59 | -0.33 | -0.10 |
| C13 | -0.25 | 1.89 | 1.81 | 5.61 | -0.21 | 14.45 |
| C14 | 0.55 | 1.33 | 1.03 | 2.98 | -2.78 | -6.79 |
| H15 | 2.34 | -5.07 | 1.32 | 0.01 | 0.00 | 0.01 |
| H16 | -0.67 | -2.88 | -0.68 | -0.01 | 0.00 | 0.00 |
| H17 | 0.47 | -3.21 | -1.98 | 0.00 | 0.00 | -0.02 |
| H18 | 1.81 | 0.73 | -1.23 | 0.01 | 0.00 | 0.01 |
| H19 | 0.55 | 1.32 | -2.33 | 0.02 | -0.02 | -0.02 |
| H20 | -1.67 | 2.01 | -1.43 | 0.02 | 0.00 | 0.04 |
| H21 | -2.89 | 3.00 | 0.48 | -0.09 | 0.01 | -0.20 |
| H22 | 0.29 | 1.85 | 3.10 | -1.45 | 0.13 | -3.30 |
| H23 | 1.51 | 0.86 | 1.19 | -0.23 | 0.20 | 0.46 |

**C[S@](=O)C[C@H](Br)CN**

Energy above the relaxed shape: 7.26 eV

| atom | x (Å) | y (Å) | z (Å) | Fx (eV/Å) | Fy (eV/Å) | Fz (eV/Å) |
| --- | --- | --- | --- | --- | --- | --- |
| C1 | -2.46 | -0.19 | -1.64 | 24.01 | -13.72 | -17.96 |
| S2 | -0.75 | 0.67 | -1.44 | -7.60 | 4.33 | 6.79 |
| O3 | 0.17 | -0.22 | -1.85 | 7.68 | -6.70 | -5.46 |
| C4 | -0.60 | -0.02 | 0.51 | -6.59 | -0.67 | -2.20 |
| C5 | 0.37 | 0.70 | 1.25 | 1.71 | -3.57 | 4.48 |
| Br6 | -0.04 | 2.40 | 1.76 | -0.48 | 2.41 | 0.11 |
| C7 | 1.76 | 0.44 | 0.78 | 1.17 | 5.36 | -0.71 |
| N8 | 1.95 | -0.91 | 0.53 | -0.06 | -1.99 | -2.26 |
| H9 | -2.16 | -1.28 | -1.48 | -0.80 | 1.53 | 0.72 |
| H10 | -2.23 | -0.31 | -2.92 | -2.07 | 1.06 | 3.35 |
| H11 | -3.03 | 0.16 | -1.22 | -20.11 | 11.67 | 13.29 |
| H12 | -1.76 | 0.17 | 0.91 | 3.01 | -0.57 | -0.58 |
| H13 | -0.46 | -1.19 | 0.35 | -0.01 | 2.76 | 0.18 |
| H14 | 0.39 | 0.12 | 2.28 | -0.19 | 1.04 | -1.70 |
| H15 | 1.95 | 1.20 | -0.10 | -0.24 | -1.41 | 0.82 |
| H16 | 2.52 | 0.86 | 1.55 | -1.38 | -0.93 | -0.92 |
| H17 | 1.71 | -1.21 | -0.49 | 0.88 | 1.00 | 2.60 |
| H18 | 2.92 | -0.93 | 0.75 | 1.07 | -1.58 | -0.56 |